Calculated effects of one substituent (isolated molecules, 298.15 K, from a machine-learned potential, ±2 kJ/mol)

**Bond dissociation enthalpy**

substituent	molecule	product	bond dissociation enthalpy (kJ/mol)
acetyl	CC(=O)c1cccc2cc(F)[nH]c12	CC(=O)c1cc[c]c2cc(F)[nH]c12 + [H]	474
carboxy	O=C(O)c1cccc2cc(F)[nH]c12	O=C(O)c1cc[c]c2cc(F)[nH]c12 + [H]	474
H	Fc1cc2ccccc2[nH]1	Fc1cc2[c]cccc2[nH]1 + [H]	474
aminomethyl	NCc1cccc2cc(F)[nH]c12	NCc1cc[c]c2cc(F)[nH]c12 + [H]	474
methylthio	CSc1cccc2cc(F)[nH]c12	CSc1cc[c]c2cc(F)[nH]c12 + [H]	474
cyclopropyl	Fc1cc2cccc(C3CC3)c2[nH]1	Fc1cc2[c]ccc(C3CC3)c2[nH]1 + [H]	474
benzyl	Fc1cc2cccc(Cc3ccccc3)c2[nH]1	Fc1cc2[c]ccc(Cc3ccccc3)c2[nH]1 + [H]	475
mercapto	Fc1cc2cccc(S)c2[nH]1	Fc1cc2[c]ccc(S)c2[nH]1 + [H]	475
ethyl	CCc1cccc2cc(F)[nH]c12	CCc1cc[c]c2cc(F)[nH]c12 + [H]	475
isopropyl	CC(C)c1cccc2cc(F)[nH]c12	CC(C)c1cc[c]c2cc(F)[nH]c12 + [H]	475
ethynyl	C#Cc1cccc2cc(F)[nH]c12	C#Cc1cc[c]c2cc(F)[nH]c12 + [H]	475
phenyl	Fc1cc2cccc(-c3ccccc3)c2[nH]1	Fc1cc2[c]ccc(-c3ccccc3)c2[nH]1 + [H]	475
tert-butyl	CC(C)(C)c1cccc2cc(F)[nH]c12	CC(C)(C)c1cc[c]c2cc(F)[nH]c12 + [H]	475
trifluoromethyl	Fc1cc2cccc(C(F)(F)F)c2[nH]1	Fc1cc2[c]ccc(C(F)(F)F)c2[nH]1 + [H]	475
cyano	N#Cc1cccc2cc(F)[nH]c12	N#Cc1cc[c]c2cc(F)[nH]c12 + [H]	475
nitro	O=[N+]([O-])c1cccc2cc(F)[nH]c12	O=[N+]([O-])c1cc[c]c2cc(F)[nH]c12 + [H]	476
dimethylamino	CN(C)c1cccc2cc(F)[nH]c12	CN(C)c1cc[c]c2cc(F)[nH]c12 + [H]	476
chloro	Fc1cc2cccc(Cl)c2[nH]1	Fc1cc2[c]ccc(Cl)c2[nH]1 + [H]	477
amino	Nc1cccc2cc(F)[nH]c12	Nc1cc[c]c2cc(F)[nH]c12 + [H]	477
methoxy	COc1cccc2cc(F)[nH]c12	COc1cc[c]c2cc(F)[nH]c12 + [H]	478

substituent	molecule	product	bond dissociation enthalpy (kJ/mol)
tert-butyl	C=CCOC(=O)c1cccc(C(C)(C)C)c1	C=C[CH]OC(=O)c1cccc(C(C)(C)C)c1 + [H]	347
methyl	C=CCOC(=O)c1cccc(C)c1	C=C[CH]OC(=O)c1cccc(C)c1 + [H]	347
ethyl	C=CCOC(=O)c1cccc(CC)c1	C=C[CH]OC(=O)c1cccc(CC)c1 + [H]	347
H	C=CCOC(=O)c1ccccc1	C=C[CH]OC(=O)c1ccccc1 + [H]	347
vinyl	C=CCOC(=O)c1cccc(C=C)c1	C=C[CH]OC(=O)c1cccc(C=C)c1 + [H]	348
acetamido	C=CCOC(=O)c1cccc(NC(C)=O)c1	C=C[CH]OC(=O)c1cccc(NC(C)=O)c1 + [H]	348
cyclopropyl	C=CCOC(=O)c1cccc(C2CC2)c1	C=C[CH]OC(=O)c1cccc(C2CC2)c1 + [H]	348
acetoxy	C=CCOC(=O)c1cccc(OC(C)=O)c1	C=C[CH]OC(=O)c1cccc(OC(C)=O)c1 + [H]	348
ethynyl	C#Cc1cccc(C(=O)OCC=C)c1	C#Cc1cccc(C(=O)O[CH]C=C)c1 + [H]	348
methoxycarbonyl	C=CCOC(=O)c1cccc(C(=O)OC)c1	C=C[CH]OC(=O)c1cccc(C(=O)OC)c1 + [H]	348
carboxy	C=CCOC(=O)c1cccc(C(=O)O)c1	C=C[CH]OC(=O)c1cccc(C(=O)O)c1 + [H]	348
acetyl	C=CCOC(=O)c1cccc(C(C)=O)c1	C=C[CH]OC(=O)c1cccc(C(C)=O)c1 + [H]	348
mercapto	C=CCOC(=O)c1cccc(S)c1	C=C[CH]OC(=O)c1cccc(S)c1 + [H]	348
methylsulfonyl	C=CCOC(=O)c1cccc(S(C)(=O)=O)c1	C=C[CH]OC(=O)c1cccc(S(C)(=O)=O)c1 + [H]	348
bromo	C=CCOC(=O)c1cccc(Br)c1	C=C[CH]OC(=O)c1cccc(Br)c1 + [H]	348
carbamoyl	C=CCOC(=O)c1cccc(C(N)=O)c1	C=C[CH]OC(=O)c1cccc(C(N)=O)c1 + [H]	349
chloro	C=CCOC(=O)c1cccc(Cl)c1	C=C[CH]OC(=O)c1cccc(Cl)c1 + [H]	349
fluoro	C=CCOC(=O)c1cccc(F)c1	C=C[CH]OC(=O)c1cccc(F)c1 + [H]	349
trifluoromethyl	C=CCOC(=O)c1cccc(C(F)(F)F)c1	C=C[CH]OC(=O)c1cccc(C(F)(F)F)c1 + [H]	349
methoxy	C=CCOC(=O)c1cccc(OC)c1	C=C[CH]OC(=O)c1cccc(OC)c1 + [H]	350

**Proton affinity**

substituent	molecule	product	proton affinity (kJ/mol)
fluoro	CC(C)COC(=O)C(N)F	CC(C)COC(=O)C([NH3+])F	857
cyano	CC(C)COC(=O)C(N)C#N	CC(C)COC(=O)C([NH3+])C#N	857
bromo	CC(C)COC(=O)C(N)Br	CC(C)COC(=O)C([NH3+])Br	864
trifluoromethyl	CC(C)COC(=O)C(N)C(F)(F)F	CC(C)COC(=O)C([NH3+])C(F)(F)F	873
methylsulfonyl	CC(C)COC(=O)C(N)S(C)(=O)=O	CC(C)COC(=O)C([NH3+])S(C)(=O)=O	884
hydroxy	CC(C)COC(=O)C(N)O	CC(C)COC(=O)C([NH3+])O	894
mercapto	CC(C)COC(=O)C(N)S	CC(C)COC(=O)C([NH3+])S	899
acetoxy	CC(=O)OC(N)C(=O)OCC(C)C	CC(=O)OC([NH3+])C(=O)OCC(C)C	907
ethynyl	C#CC(N)C(=O)OCC(C)C	C#CC([NH3+])C(=O)OCC(C)C	910
carboxy	CC(C)COC(=O)C(N)C(=O)O	CC(C)COC(=O)C([NH3+])C(=O)O	912
H	CC(C)COC(=O)CN	CC(C)COC(=O)C[NH3+]	913
vinyl	C=CC(N)C(=O)OCC(C)C	C=CC([NH3+])C(=O)OCC(C)C	925
amino	CC(C)COC(=O)C(N)N	CC(C)COC(=O)C(N)[NH3+]	927
methoxycarbonyl	COC(=O)C(N)C(=O)OCC(C)C	COC(=O)C([NH3+])C(=O)OCC(C)C	930
acetamido	CC(=O)NC(N)C(=O)OCC(C)C	CC(=O)NC([NH3+])C(=O)OCC(C)C	931
hydroxymethyl	CC(C)COC(=O)C(N)CO	CC(C)COC(=O)C([NH3+])CO	934
tert-butyl	CC(C)COC(=O)C(N)C(C)(C)C	CC(C)COC(=O)C([NH3+])C(C)(C)C	938
carbamoyl	CC(C)COC(=O)C(N)C(N)=O	CC(C)COC(=O)C([NH3+])C(N)=O	938
cyclopropyl	CC(C)COC(=O)C(N)C1CC1	CC(C)COC(=O)C([NH3+])C1CC1	938
benzyl	CC(C)COC(=O)C(N)Cc1ccccc1	CC(C)COC(=O)C([NH3+])Cc1ccccc1	945